## Interaction energies, calculated (gas phase, molecules kept rigid in the shapes that they have in contact, zero with the same shapes far apart, from a machine-learned potential, ±0.1 kcal/mol)

### O (water) and C[N+](=O)[O-] (nitromethane), H···O

distance (Å): energy (kcal/mol)
1.62: -2.0
1.82: -5.2
2.02: -5.9
2.22: -5.5
2.42: -4.8
2.72: -3.6
3.02: -2.7
3.52: -1.6
4.02: -1.0
5.02: -0.5
6.02: -0.3
8.02: -0.1

### [SiH3]C=S and COC (dimethyl ether), Si···O

2.47: -2.7
2.67: -5.0
2.87: -5.5
3.07: -5.2
3.27: -4.5
3.57: -3.5
3.87: -2.6
4.37: -1.5
4.87: -0.9
5.87: -0.4
6.87: -0.2
8.87: -0.1

### C/N=N/CF and CCO (ethanol), N···H

1.64: -2.0
1.84: -5.1
2.04: -5.8
2.24: -5.4
2.44: -4.7
2.74: -3.5
3.04: -2.5
3.54: -1.4
4.04: -0.8
5.04: -0.3
6.04: -0.1
8.04: 0.0

### O=C=C/C=C/F and C1CO1 (ethylene oxide), C···O

2.53: -2.7
2.73: -4.8
2.93: -5.3
3.13: -5.0
3.33: -4.5
3.63: -3.5
3.93: -2.7
4.43: -1.7
4.93: -1.0
5.93: -0.4
6.93: -0.1
8.93: 0.0

### N#CNC(N)=S and CO (methanol), S···H

2.01: -7.1
2.21: -11.8
2.41: -12.9
2.61: -12.2
2.81: -10.7
3.11: -8.1
3.41: -5.9
3.91: -3.2
4.41: -1.8
5.41: -0.6
6.41: -0.2
8.41: 0.0

### C=C(C)[C@@H]1CO1 and CNC (dimethylamine), O···N

2.65: -1.7
2.85: -4.3
3.05: -4.9
3.25: -4.6
3.45: -4.0
3.75: -3.0
4.05: -2.2
4.55: -1.3
5.05: -0.8
6.05: -0.4
7.05: -0.2
9.05: -0.1